## Computed electron affinities of radicals (isolated molecules, 298.15 K, machine-learned potential, ±2 kJ/mol)

radical	anion	electron affinity (kJ/mol)
COC1(C([NH])=O)CC1	COC1(C([NH-])=O)CC1	288
[O]Cc1ccnc(Cc2ccccc2)n1	[O-]Cc1ccnc(Cc2ccccc2)n1	239